Geometry and vibrations, computed (isolated molecules, Å, at the energy minimum)

CC(=O)Cc1cnc[nH]1, C6H8N2O

17
C6H8N2O
H 1.3496 1.0951 2.4056
H -1.3856 0.9504 -3.2342
C -0.7347 0.2525 -1.3234
N 1.8563 -0.9890 2.4197
H -1.6081 0.5724 0.5453
O -0.5918 -0.8917 -1.7005
C 1.1923 0.1267 1.9632
C 0.3553 -0.1955 0.9289
H 1.7415 -2.9968 1.7285
C 1.4240 -1.9709 1.6653
H 0.1076 -2.0608 -0.0123
H -0.3037 1.6851 0.2177
H -1.9376 1.9419 -1.8546
N 0.5059 -1.5501 0.7573
H -0.2656 2.0350 -2.3779
C -0.5915 0.6373 0.1379
C -1.1140 1.3585 -2.2664

Harmonic vibrations (cm^-1): 39, 69, 146, 159, 263, 310, 340, 470, 574, 601, 659, 698, 756, 814, 831, 847, 879, 935, 989, 1024, 1052, 1116, 1142, 1188, 1224, 1266, 1273, 1362, 1390, 1402, 1444, 1463, 1472, 1486, 1515, 1620, 1770, 3001, 3044, 3097, 3115, 3168, 3252, 3264, 3642
Zero-point energy: 360 kJ/mol
Entropy at 298.15 K (vibrations below 60 cm^-1 counted as 60): 382.5 J/(mol K)
Rotational constants (GHz): 4.687, 0.983, 0.843

CC(C)c1cnc[nH]1, C6H10N2

18
C6H10N2
H 1.1083 1.6702 -0.9179
C -1.4167 -0.4870 1.4261
C -0.5661 -0.1410 0.4123
H 1.0722 2.0113 0.8122
H 1.0961 -2.0850 -0.5460
H 2.5268 1.3333 0.0667
H 1.1347 -0.7774 -1.7289
H -1.1123 0.5127 -1.5427
C -2.6815 0.0528 -0.2020
C 1.4555 -1.0739 -0.7284
H -1.1518 -0.8202 2.4146
H 1.2880 -0.4213 1.3021
H 2.5452 -1.0854 -0.7228
H -3.5278 0.2566 -0.8350
N -1.3975 0.2054 -0.6314
C 1.4372 1.3141 0.0601
N -2.7341 -0.3641 1.0371
C 0.9236 -0.1012 0.3239

Harmonic vibrations (cm^-1): 45, 134, 196, 229, 265, 320, 398, 475, 517, 641, 676, 702, 822, 848, 898, 930, 932, 972, 1011, 1073, 1109, 1137, 1140, 1187, 1262, 1274, 1344, 1352, 1386, 1404, 1424, 1447, 1492, 1499, 1508, 1513, 1520, 1624, 3029, 3031, 3052, 3099, 3106, 3124, 3126, 3253, 3259, 3673
Zero-point energy: 409 kJ/mol
Entropy at 298.15 K (vibrations below 60 cm^-1 counted as 60): 365.0 J/(mol K)
Rotational constants (GHz): 4.430, 1.370, 1.347

CP(C)c1cnc[nH]1, C5H9N2P

17
C5H9N2P
H -0.8340 -1.2189 3.6790
H 1.8241 0.7201 -1.2068
H -2.0699 0.8300 -1.4658
N -0.6643 -1.2355 1.5500
C 1.5386 -0.2679 -1.5671
C -0.1858 -0.3191 0.6335
H 1.6503 -0.2984 -2.6508
H -0.9868 0.8258 -2.8606
H 2.2049 -1.0108 -1.1329
N -0.0020 0.5027 2.7421
C 0.2152 0.7444 1.4091
H -0.5499 1.7419 -1.4032
H -1.0343 -2.1403 1.3195
C -0.5319 -0.6992 2.7864
C -1.0253 0.8331 -1.7713
P -0.1987 -0.6794 -1.1379
H 0.6500 1.6716 1.0768

Harmonic vibrations (cm^-1): 18, 113, 156, 203, 213, 252, 298, 337, 454, 568, 667, 680, 694, 727, 831, 835, 863, 894, 919, 928, 973, 998, 1109, 1145, 1207, 1264, 1318, 1332, 1343, 1433, 1465, 1467, 1468, 1476, 1480, 1563, 3032, 3034, 3121, 3121, 3134, 3134, 3248, 3262, 3659
Zero-point energy: 362 kJ/mol
Entropy at 298.15 K (vibrations below 60 cm^-1 counted as 60): 384.9 J/(mol K)
Rotational constants (GHz): 3.664, 1.088, 1.072

Clc1cnc[nH]1, C3H3ClN2

9
C3H3ClN2
C 0.0750 -0.3257 0.8568
N -0.1091 1.3277 -0.6417
H -0.1623 0.0348 -2.3299
N 0.0155 -0.8688 -0.3999
Cl 0.2152 -1.3062 2.2406
H 0.0509 -1.8476 -0.6177
H 0.0123 1.7830 1.4600
C -0.0950 0.1764 -1.2658
C -0.0027 1.0264 0.6976

Harmonic vibrations (cm^-1): 230, 297, 496, 502, 637, 675, 822, 844, 917, 994, 1100, 1132, 1216, 1268, 1369, 1448, 1498, 1574, 3268, 3279, 3676
Zero-point energy: 163 kJ/mol
Entropy at 298.15 K (vibrations below 60 cm^-1 counted as 60): 303.9 J/(mol K)
Rotational constants (GHz): 9.574, 2.108, 1.728

FC(F)(F)c1ccc(-c2cnc[nH]2)cc1, C10H7F3N2

22
C10H7F3N2
C 1.9272 0.5301 -1.1191
C -0.4672 0.6949 -0.9783
H -3.2009 1.1900 0.3626
C -2.9331 0.2875 0.8835
F 3.6779 2.0777 -1.3842
F 3.0601 0.9838 -3.1290
C 0.7185 0.9980 -1.6271
N -3.8265 -0.3532 1.7059
H 2.8862 -0.5903 0.4372
C -3.1677 -1.3771 2.1928
H -1.2197 -2.1461 1.9184
H 0.7915 -1.0865 1.6185
H 0.7058 1.5807 -2.5366
C -0.4645 -0.0652 0.1964
N -1.8893 -1.4216 1.7345
C 1.9475 -0.2307 0.0426
C 3.2103 0.8919 -1.8029
H -1.4069 1.0335 -1.3904
C 0.7581 -0.5206 0.6972
F 4.1726 -0.0071 -1.5705
C -1.7196 -0.3567 0.8761
H -3.5603 -2.1129 2.8725

Harmonic vibrations (cm^-1): 9, 52, 53, 101, 147, 203, 237, 272, 385, 406, 417, 449, 462, 512, 533, 586, 604, 642, 671, 676, 703, 754, 791, 831, 846, 854, 864, 924, 973, 977, 990, 1035, 1078, 1096, 1126, 1132, 1153, 1177, 1206, 1209, 1264, 1311, 1324, 1343, 1359, 1383, 1432, 1460, 1499, 1550, 1614, 1632, 1671, 3181, 3196, 3212, 3213, 3257, 3264, 3669
Zero-point energy: 413 kJ/mol
Entropy at 298.15 K (vibrations below 60 cm^-1 counted as 60): 457.8 J/(mol K)
Rotational constants (GHz): 2.211, 0.249, 0.234